Bond dissociation enthalpy by substituent, computed (isolated molecules, 298.15 K, machine-learned potential, ±2 kJ/mol)

substituent	molecule	product	bond dissociation enthalpy (kJ/mol)
bromo	S=C(Br)Cc1ccccc1	S=C(Br)[CH]c1ccccc1 + [H]	330
methoxy	COC(=S)Cc1ccccc1	COC(=S)[CH]c1ccccc1 + [H]	342
methylthio	CSC(=S)Cc1ccccc1	CSC(=S)[CH]c1ccccc1 + [H]	342
formyl	O=CC(=S)Cc1ccccc1	O=CC(=S)[CH]c1ccccc1 + [H]	332
hydroxy	OC(=S)Cc1ccccc1	OC(=S)[CH]c1ccccc1 + [H]	362
H	S=CCc1ccccc1	S=C[CH]c1ccccc1 + [H]	308
trifluoromethoxy	FC(F)(F)OC(=S)Cc1ccccc1	FC(F)(F)OC(=S)[CH]c1ccccc1 + [H]	339
carbamoyl	NC(=O)C(=S)Cc1ccccc1	NC(=O)C(=S)[CH]c1ccccc1 + [H]	332
amino	NC(=S)Cc1ccccc1	NC(=S)[CH]c1ccccc1 + [H]	354

substituent	molecule	product	bond dissociation enthalpy (kJ/mol)
trifluoromethyl	N#CCNC(=O)c1cccc(C(F)(F)F)c1	N#CCN[C]=O + FC(F)(F)c1c[c]ccc1	428
carboxy	N#CCNC(=O)c1cccc(C(=O)O)c1	N#CCN[C]=O + O=C(O)c1c[c]ccc1	430
methyl	Cc1cccc(C(=O)NCC#N)c1	Cc1c[c]ccc1 + N#CCN[C]=O	430
carbamoyl	N#CCNC(=O)c1cccc(C(N)=O)c1	N#CCN[C]=O + NC(=O)c1c[c]ccc1	431
cyano	N#CCNC(=O)c1cccc(C#N)c1	N#CCN[C]=O + N#Cc1c[c]ccc1	426
hydroxy	N#CCNC(=O)c1cccc(O)c1	N#CCN[C]=O + Oc1c[c]ccc1	431
amino	N#CCNC(=O)c1cccc(N)c1	N#CCN[C]=O + Nc1c[c]ccc1	431
methoxycarbonyl	COC(=O)c1cccc(C(=O)NCC#N)c1	COC(=O)c1c[c]ccc1 + N#CCN[C]=O	431
tert-butyl	CC(C)(C)c1cccc(C(=O)NCC#N)c1	CC(C)(C)c1c[c]ccc1 + N#CCN[C]=O	430
aminomethyl	N#CCNC(=O)c1cccc(CN)c1	N#CCN[C]=O + NCc1c[c]ccc1	432
ethyl	CCc1cccc(C(=O)NCC#N)c1	CCc1c[c]ccc1 + N#CCN[C]=O	430
hydroxymethyl	N#CCNC(=O)c1cccc(CO)c1	N#CCN[C]=O + OCc1c[c]ccc1	430
acetamido	CC(=O)Nc1cccc(C(=O)NCC#N)c1	CC(=O)Nc1c[c]ccc1 + N#CCN[C]=O	434
methylsulfonyl	CS(=O)(=O)c1cccc(C(=O)NCC#N)c1	CS(=O)(=O)c1c[c]ccc1 + N#CCN[C]=O	429
H	N#CCNC(=O)c1ccccc1	N#CCN[C]=O + [c]1ccccc1	429
cyclopropyl	N#CCNC(=O)c1cccc(C2CC2)c1	N#CCN[C]=O + [c]1cccc(C2CC2)c1	430
isopropyl	CC(C)c1cccc(C(=O)NCC#N)c1	CC(C)c1c[c]ccc1 + N#CCN[C]=O	430
ethynyl	C#Cc1cccc(C(=O)NCC#N)c1	C#Cc1c[c]ccc1 + N#CCN[C]=O	428
dimethylamino	CN(C)c1cccc(C(=O)NCC#N)c1	CN(C)c1c[c]ccc1 + N#CCN[C]=O	432
methoxy	COc1cccc(C(=O)NCC#N)c1	COc1c[c]ccc1 + N#CCN[C]=O	431

substituent	molecule	product	bond dissociation enthalpy (kJ/mol)
methyl	CC(=O)NCC(C)CO	CC(=O)NCC(C)C[O] + [H]	456
amino	CC(=O)NCC(N)CO	CC(=O)NCC(N)C[O] + [H]	446
2-thienyl	CC(=O)NCC(CO)c1cccs1	CC(=O)NCC(C[O])c1cccs1 + [H]	457
difluoromethyl	CC(=O)NCC(CO)C(F)F	CC(=O)NCC(C[O])C(F)F + [H]	459
H	CC(=O)NCCCO	CC(=O)NCCC[O] + [H]	442
nitro	CC(=O)NCC(CO)[N+](=O)[O-]	CC(=O)NCC(C[O])[N+](=O)[O-] + [H]	462
isopropyl	CC(=O)NCC(CO)C(C)C	CC(=O)NCC(C[O])C(C)C + [H]	451